## Computed vibrations of CS[C@]1(C)CC[C@@H](O)OCN1[C@H](Oc1n[nH]nc1F)[N+](=O)[O-], C10H16FN5O5S (isolated molecules, harmonic)

Harmonic vibrations (cm^-1): 21, 25, 39, 63, 70, 83, 99, 104, 136, 145, 184, 191, 202, 239, 251, 260, 264, 288, 297, 326, 346, 353, 380, 387, 393, 406, 433, 444, 447, 469, 478, 549, 576, 618, 640, 683, 697, 706, 709, 734, 741, 773, 811, 829, 879, 902, 930, 941, 957, 976, 978, 988, 1006, 1028, 1048, 1080, 1090, 1114, 1129, 1160, 1196, 1203, 1213, 1219, 1230, 1280, 1287, 1302, 1314, 1329, 1358, 1365, 1376, 1378, 1391, 1405, 1410, 1413, 1431, 1440, 1455, 1471, 1484, 1488, 1490, 1494, 1500, 1502, 1528, 1598, 1616, 1634, 3040, 3048, 3054, 3063, 3068, 3075, 3103, 3122, 3124, 3128, 3140, 3145, 3147, 3152, 3696, 3832
Zero-point energy: 771 kJ/mol
Entropy at 298.15 K (vibrations below 60 cm^-1 counted as 60): 628.2 J/(mol K)
Rotational constants (GHz): 0.455, 0.183, 0.173